Computed effects of one substituent (isolated molecules, 298.15 K, machine-learned potential, ±2 kJ/mol)

Addition of hydrogen cyanide to the carbonyl group with C#N

| substituent | molecule | product | reaction enthalpy (kJ/mol) |
| --- | --- | --- | --- |
| hydroxy | O=CCC(=O)O | N#CC(O)CC(=O)O | -67 |
| methylthio | CSC(=O)CC=O | CSC(=O)CC(O)C#N | -66 |
| acetamido | CC(=O)NC(=O)CC=O | CC(=O)NC(=O)CC(O)C#N | -64 |
| methylsulfonyl | CS(=O)(=O)C(=O)CC=O | CS(=O)(=O)C(=O)CC(O)C#N | -63 |
| nitro | O=CCC(=O)[N+](=O)[O-] | N#CC(O)CC(=O)[N+](=O)[O-] | -57 |

Bond dissociation enthalpy

| substituent | molecule | product | bond dissociation enthalpy (kJ/mol) |
| --- | --- | --- | --- |
| H | CSCC#N | C[S] + [CH2]C#N | 269 |
| acetoxy | CC(=O)OCSCC#N | CC(=O)OC[S] + [CH2]C#N | 273 |
| methylthio | CSCSCC#N | CSC[S] + [CH2]C#N | 276 |
| nitro | N#CCSC[N+](=O)[O-] | [CH2]C#N + O=[N+]([O-])C[S] | 277 |
| benzyl | N#CCSCCc1ccccc1 | [CH2]C#N + [S]CCc1ccccc1 | 280 |

| substituent | molecule | product | bond dissociation enthalpy (kJ/mol) |
| --- | --- | --- | --- |
| 2-furyl | CC#CN(C(=O)O)c1ccco1 | CC#C[N]c1ccco1 + O=[C]O | 268 |
| acetoxy | CC#CN(OC(C)=O)C(=O)O | CC#C[N]OC(C)=O + O=[C]O | 293 |
| 4-cyanophenyl | CC#CN(C(=O)O)c1ccc(C#N)cc1 | CC#C[N]c1ccc(C#N)cc1 + O=[C]O | 299 |
| cyanomethyl | CC#CN(CC#N)C(=O)O | CC#C[N]CC#N + O=[C]O | 331 |
| acetyl | CC#CN(C(C)=O)C(=O)O | CC#C[N]C(C)=O + O=[C]O | 354 |